One bond to hydrogen stretched or pressed: computed positions (Å) and forces (eV/Å, ±0.009); atoms in the order of the SMILES, hydrogens last

| molecule | bond | relaxed length (Å) | length (Å) | force on H, away from its neighbour (eV/Å) | energy above the relaxed shape (eV) |
| --- | --- | --- | --- | --- | --- |
| COC(=O)/C=C\C(C)=O | C8–H16 | 1.09 | 1.31 | -4.06 | 0.54 |

## COC(=O)/C=C\C(C)=O

atom x y z Fx Fy Fz
C1 -0.63 2.75 1.46 0.00 -0.01 -0.02
O2 0.38 2.16 0.63 0.00 0.02 0.01
C3 0.06 0.94 0.16 -0.02 0.01 0.01
O4 -0.98 0.38 0.41 -0.01 0.05 -0.02
C5 1.14 0.41 -0.69 0.00 0.04 0.01
C6 1.04 -0.77 -1.30 0.01 -0.06 -0.01
C7 -0.16 -1.69 -1.26 0.04 0.15 0.22
C8 -0.30 -2.60 -0.08 -0.11 1.91 2.89
O9 -0.89 -1.74 -2.23 -0.03 -0.05 0.01
H10 -0.23 3.72 1.75 0.00 0.00 0.00
H11 -1.55 2.86 0.90 0.01 0.00 0.00
H12 -0.81 2.13 2.34 0.00 0.00 0.01
H13 2.02 1.02 -0.81 0.00 0.00 0.00
H14 1.85 -1.12 -1.93 0.00 0.00 0.00
H15 0.58 -3.24 -0.01 -0.01 0.09 0.16
H16 -0.36 -1.89 1.02 0.19 -2.21 -3.40
H17 -1.19 -3.20 -0.18 -0.07 0.07 0.14